## Conformers (computed, isolated molecules, atoms numbered as in the SMILES, hydrogens last, ±0.1 kcal/mol)

### O/N=C/n1nnnc1F

conformer: shape | energy above the lowest (kcal/mol)
- 1: H10-O1-N2-C3 -180°; N2-C3-N4-N5 -179° | 0.00
- 2: H10-O1-N2-C3 180°; N2-C3-N4-N5 -1° | 1.93

### O/N=C\n1nnnc1NO[C@H](B(O)O)[C@H]1CCCCO1

- 1: H21-O1-N2-C3 -177°; N2-C3-N4-N5 149°; N7-C8-N9-O10 -21°; C8-N9-O10-C11 126°; N9-O10-C11-B12 -125°; C11 on C15 equatorial; hydrogen bond N9-H···O1 1.98 Å; hydrogen bond O13-H···N7 2.12 Å | 0.00
- 2: H21-O1-N2-C3 -2°; N2-C3-N4-N5 5°; N7-C8-N9-O10 -28°; C8-N9-O10-C11 136°; N9-O10-C11-B12 48°; C11 on C15 equatorial; hydrogen bond O1-H···N5 1.83 Å; hydrogen bond O13-H···O20 1.91 Å | 0.67
- 3: H21-O1-N2-C3 -176°; N2-C3-N4-N5 -117°; N7-C8-N9-O10 -134°; C8-N9-O10-C11 -177°; N9-O10-C11-B12 71°; C11 on C15 equatorial; hydrogen bond N9-H···O20 2.19 Å; hydrogen bond O14-H···O1 2.28 Å | 1.11
- 4: H21-O1-N2-C3 -179°; N2-C3-N4-N5 -42°; N7-C8-N9-O10 19°; C8-N9-O10-C11 -114°; N9-O10-C11-B12 -154°; C11 on C15 equatorial; hydrogen bond O14-H···O20 1.91 Å | 2.09
- 5: H21-O1-N2-C3 176°; N2-C3-N4-N5 -154°; N7-C8-N9-O10 -30°; C8-N9-O10-C11 129°; N9-O10-C11-B12 53°; C11 on C15 equatorial; hydrogen bond N9-H···O1 2.12 Å | 6.34

### O/N=C\n1nnnc1NO[C@H](B(O)O)[C@@H]1CCCCO1

- 1: H21-O1-N2-C3 176°; N2-C3-N4-N5 -146°; N7-C8-N9-O10 9°; C8-N9-O10-C11 72°; N9-O10-C11-B12 -142°; C11 on C15 equatorial; hydrogen bond N9-H···O1 1.99 Å; hydrogen bond O13-H···N7 2.04 Å; hydrogen bond O14-H···O20 1.95 Å | 0.00
- 2: H21-O1-N2-C3 -179°; N2-C3-N4-N5 -39°; N7-C8-N9-O10 4°; C8-N9-O10-C11 -87°; N9-O10-C11-B12 -39°; hydrogen bond O13-H···O20 1.90 Å | 10.10

### O/N=C\n1nnnc1O[C@](O)(COc1nncs1)C(F)F

- 1: H22-O1-N2-C3 165°; N2-C3-N4-N5 135°; N7-C8-O9-C10 9°; C8-O9-C10-O11 -54°; O9-C10-O11-H24 60°; hydrogen bond O1-H···N16 2.15 Å; hydrogen bond O11-H···N7 2.01 Å | 0.00
- 2: H22-O1-N2-C3 179°; N2-C3-N4-N5 137°; N7-C8-O9-C10 -58°; C8-O9-C10-O11 -38°; O9-C10-O11-H24 -70°; hydrogen bond O11-H···O1 2.19 Å; hydrogen bond O11-H···N15 2.18 Å | 0.68
- 3: H22-O1-N2-C3 -165°; N2-C3-N4-N5 -142°; N7-C8-O9-C10 -3°; C8-O9-C10-O11 -53°; O9-C10-O11-H24 63°; hydrogen bond O1-H···N16 2.27 Å; hydrogen bond O11-H···N7 2.08 Å | 0.72
- 4: H22-O1-N2-C3 -175°; N2-C3-N4-N5 -140°; N7-C8-O9-C10 15°; C8-O9-C10-O11 173°; O9-C10-O11-H24 -79°; hydrogen bond O11-H···N15 1.85 Å | 1.84
- 5: H22-O1-N2-C3 -179°; N2-C3-N4-N5 -24°; N7-C8-O9-C10 -2°; C8-O9-C10-O11 -50°; O9-C10-O11-H24 62°; hydrogen bond O11-H···N7 2.05 Å | 3.60

### O/N=C\n1nnnc1S

- 1: H10-O1-N2-C3 -180°; N2-C3-N4-N5 -144°; N7-C8-S9-H12 -16° | 0.00
- 2: H10-O1-N2-C3 -175°; N2-C3-N4-N5 132°; N7-C8-S9-H12 -152° | 1.14
- 3: H10-O1-N2-C3 0°; N2-C3-N4-N5 1°; N7-C8-S9-H12 1°; hydrogen bond O1-H···N5 1.83 Å | 1.42
- 4: H10-O1-N2-C3 -180°; N2-C3-N4-N5 0°; N7-C8-S9-H12 0° | 2.88
- 5: H10-O1-N2-C3 -4°; N2-C3-N4-N5 9°; N7-C8-S9-H12 -132°; hydrogen bond O1-H···N5 1.83 Å | 3.12

### ONC#Cc1nnc(CC[C@H]2NCO[C@H]3CCCC[C@@H]23)s1

- 1: H22-O1-N2-C3 114°; N7-C8-C9-C10 -37°; C8-C9-C10-C11 -78°; C9-C10-C11-N12 54° | 0.00
- 2: H22-O1-N2-C3 117°; N7-C8-C9-C10 -89°; C8-C9-C10-C11 74°; C9-C10-C11-N12 68° | 0.33
- 3: H22-O1-N2-C3 -117°; N7-C8-C9-C10 -95°; C8-C9-C10-C11 -179°; C9-C10-C11-N12 67° | 0.50
- 4: H22-O1-N2-C3 -117°; N7-C8-C9-C10 -109°; C8-C9-C10-C11 -178°; C9-C10-C11-N12 176° | 0.62
- 5: H22-O1-N2-C3 -117°; N7-C8-C9-C10 -7°; C8-C9-C10-C11 -177°; C9-C10-C11-N12 176° | 1.34